# Conformers of O=C1N[C@@H](CF)[C@H]1O, computed (gas phase, atoms numbered as in the SMILES, hydrogens last, ±0.4 kJ/mol)

conformer  shape                                 ΔE (kJ/mol)
1          N3-C4-C5-F6 -69°; C4-C7-O8-H14 148°   0.0
2          N3-C4-C5-F6 50°; C4-C7-O8-H14 61°     0.2
3          N3-C4-C5-F6 -176°; C4-C7-O8-H14 150°  7.0